# Proton affinities (computed, isolated molecules, 298.15 K, machine-learned potential, ±0.6 kcal/mol)

## CC(=O)C1C(=O)NC(=O)C1c1ccccc1

ion formed: atom | proton affinity (kcal/mol)
- CC(=O)C1C(=[OH+])NC(=O)C1c1ccccc1: O | 204.3
- CC(=[OH+])C1C(=O)NC(=O)C1c1ccccc1: O | 202.1
- CC(=O)C1C(=O)NC(=[OH+])C1c1ccccc1: O | 202.0

## CC(=O)C1CC(=O)NC1=O

- CC(=O)C1CC(=O)NC1=[OH+]: O | 199.9
- CC(=[OH+])C1CC(=O)NC1=O: O | 197.6
- CC(=O)C1CC(=[OH+])NC1=O: O | 195.9

## CC(=O)CC1C(=O)NC(=O)C1OC(F)(F)F

- CC(=O)CC1C(=[OH+])NC(=O)C1OC(F)(F)F: O | 203.7
- CC(=O)CC1C(=O)NC(=[OH+])C1OC(F)(F)F: O | 198.5

## CC(=O)CC1C(=O)NC(=O)C1c1cccs1

- CC(=O)CC1C(=[OH+])NC(=O)C1c1cccs1: O | 212.6
- CC(=O)CC1C(=O)NC(=[OH+])C1c1cccs1: O | 207.9